**Enthalpies of isomers (computed, gas phase, 298.15 K)**

C6H10Cl2O (±0.8 kJ/mol)

| isomer | enthalpy above the lowest of these (kJ/mol) |
| --- | --- |
| ClC[C@@H](Cl)CC[C@H]1CO1 | 0.9 |
| ClC[C@@H](Cl)CC[C@@H]1CO1 | 0.0 |

C15H22N4O3S (±1.4 kJ/mol)

| isomer | enthalpy above the lowest of these (kJ/mol) |
| --- | --- |
| CN[C@@H](N)O[C@H]1Cc2cc(CN)cc(C#N)c2[C@@H](S(C)(=O)=O)C1 | 17.9 |
| CN[C@@H](N)O[C@@H]1Cc2cc(CN)cc(C#N)c2[C@H](S(C)(=O)=O)C1 | 10.3 |
| CN[C@@H](N)O[C@@H]1Cc2cc(CN)cc(C#N)c2[C@@H](S(C)(=O)=O)C1 | 10.2 |
| CN[C@@H](N)O[C@H]1Cc2cc(CN)cc(C#N)c2[C@H](S(C)(=O)=O)C1 | 0.0 |

C15H13ClS (±1.1 kJ/mol)

| isomer | enthalpy above the lowest of these (kJ/mol) |
| --- | --- |
| CSc1cccc(/C=C\c2ccc(Cl)cc2)c1 | 7.2 |
| CSc1cccc(/C=C/c2ccc(Cl)cc2)c1 | 0.0 |

C8H13NO3 (±2 kJ/mol)

| isomer | enthalpy above the lowest of these (kJ/mol) |
| --- | --- |
| C=C[C@@H](C[C@H](C=C)[N+](=O)[O-])OC | 490.7 |
| C=C[C@@H](CO)C[C@@H](C=C)[N+](=O)[O-] | 458.5 |
| C=C[C@@H](CN)OC(=O)C[C@H]1CO1 | 244.9 |
| C=C[C@@H](OC/C=C/OC)C(N)=O | 230.8 |
| C=C[C@@H](CO)OC/C=C/C(N)=O | 194.3 |
| C=C[C@@H](OC(=O)CC=O)N(C)C | 186.9 |
| C=C[C@@H](OC/C=C\N)OC(C)=O | 181.9 |
| C=C[C@@H](N)OC(=O)CCC(C)=O | 92.2 |
| C=C[C@@H](C)OC(=O)CNC(C)=O | 59.5 |
| C=C[C@@H](NC(C)=O)OC(=O)CC | 53.7 |
| CC(=O)C[C@@H]1C(=O)OC[C@H]1CN | 45.9 |
| CC[C@@H]1C(=O)OC[C@@H]1NC(C)=O | 0.0 |

C12H12O (±1 kJ/mol)

| isomer | enthalpy above the lowest of these (kJ/mol) |
| --- | --- |
| CC#CC/C=C\Oc1ccccc1 | 0.6 |
| CC#CC/C=C/Oc1ccccc1 | 0.0 |

C15H17BN2O4S (±1.4 kJ/mol)

| isomer | enthalpy above the lowest of these (kJ/mol) |
| --- | --- |
| COB(O)c1ncc(/C=N\c2csc(C(=O)C3CCCC3)c2)o1 | 17.3 |
| COB(O)c1ncc(/C=N/c2csc(C(=O)C3CCCC3)c2)o1 | 0.0 |

C12H14S (±1 kJ/mol)

| isomer | enthalpy above the lowest of these (kJ/mol) |
| --- | --- |
| C=Cc1cccc(/C=C\CSC)c1 | 6.7 |
| C=Cc1cccc(/C=C/CSC)c1 | 0.0 |

C12H17ClN8OS (±1.4 kJ/mol)

| isomer | enthalpy above the lowest of these (kJ/mol) |
| --- | --- |
| CN[C@@H]1c2nnsc2[C@@H](NC(C)=O)C[C@@]1(Cl)CCc1nn[nH]n1 | 5.6 |
| CN[C@@H]1c2nnsc2[C@@H](NC(C)=O)C[C@]1(Cl)CCc1nn[nH]n1 | 0.7 |
| CN[C@@H]1c2nnsc2[C@H](NC(C)=O)C[C@@]1(Cl)CCc1nn[nH]n1 | 0.4 |
| CN[C@@H]1c2nnsc2[C@H](NC(C)=O)C[C@]1(Cl)CCc1nn[nH]n1 | 0.0 |